## Electron affinities of radicals, calculated (gas phase, 298.15 K, ±0.02 eV)

| radical | anion | electron affinity (eV) |
| --- | --- | --- |
| [CH2]C(=O)OCNC(=O)OCCc1ccccc1 | [CH2-]C(=O)OCNC(=O)OCCc1ccccc1 | 2.325 |
| CC(=O)OC[N]C(=O)OCCc1ccccc1 | CC(=O)OC[N-]C(=O)OCCc1ccccc1 | 3.214 |
| [O]C(=O)CC(=O)C(=O)c1ccc([N+](=O)[O-])cc1 | O=C([O-])CC(=O)C(=O)c1ccc([N+](=O)[O-])cc1 | 4.545 |
| O=C(O)[CH]C(=O)C(=O)c1ccc([N+](=O)[O-])cc1 | O=C(O)[CH-]C(=O)C(=O)c1ccc([N+](=O)[O-])cc1 | 3.717 |
| [CH2]C(=O)OCCCS(C)(=O)=O | [CH2-]C(=O)OCCCS(C)(=O)=O | 2.330 |
| CC(=O)OCC[CH]S(C)(=O)=O | CC(=O)OCC[CH-]S(C)(=O)=O | 2.174 |
| [CH2]S(=O)(=O)CCCOC(C)=O | [CH2-]S(=O)(=O)CCCOC(C)=O | 2.398 |
| COC(=O)[CH]SCCl | COC(=O)[CH-]SCCl | 2.164 |
| N#C[C](O)CCc1ccccc1 | N#C[C-](O)CCc1ccccc1 | 1.189 |
| N#CC([O])CCc1ccccc1 | N#CC([O-])CCc1ccccc1 | 3.013 |
| [O]C(=CB(O)O)Cc1ccco1 | [O-]C(=CB(O)O)Cc1ccco1 | 2.788 |
| [O]C(=O)N(Br)c1ccc([N+](=O)[O-])cc1 | O=C([O-])N(Br)c1ccc([N+](=O)[O-])cc1 | 4.556 |
| O=C([N]CCO)NCCO | O=C([N-]CCO)NCCO | 3.188 |